## Computed enthalpies of isomers (gas phase, 298.15 K)

### C12H21NO (±3 kJ/mol)

isomer,enthalpy above the lowest of these (kJ/mol)
C1CC[C@@H]2O[C@@H]3CNCC[C@H]3C[C@H]2C1,0.0
CO[C@@H]1CN[C@@]23CCC[C@@H]2CCC[C@@H]13,52.7
CC(C)(C)N1CC[C@@H](C2CC2)CC1=O,54.7
CC(C)c1cc(N(C)C)c(C(C)C)o1,94.2
O[C@@H](C1CC1)[C@]12CCCCN[C@H]1CC2,194.3

### C12H11N3S (±1.1 kJ/mol)

isomer,enthalpy above the lowest of these (kJ/mol)
C(=C\c1nnns1)/c1ccc2c(c1)CCC2,0.0
C(=C/c1nnns1)/c1ccc2c(c1)CCC2,9.9